# Vibrations of CN(c1ccnnc1)[C@@H]1NC[C@@H]2CC[C@@H]2N1, C11H17N5 (computed, isolated molecules, harmonic)

Vibrational wavenumbers, cm⁻¹: 42, 47, 64, 104, 144, 167, 206, 235, 246, 269, 330, 345, 367, 394, 413, 455, 517, 552, 555, 621, 653, 666, 691, 758, 761, 802, 821, 837, 851, 876, 894, 912, 941, 949, 966, 980, 1014, 1024, 1029, 1046, 1061, 1085, 1107, 1129, 1148, 1156, 1159, 1171, 1183, 1207, 1210, 1254, 1260, 1267, 1277, 1292, 1294, 1326, 1355, 1365, 1367, 1388, 1403, 1414, 1428, 1458, 1465, 1478, 1486, 1497, 1498, 1502, 1519, 1531, 1590, 1625, 2998, 3010, 3020, 3023, 3064, 3070, 3073, 3086, 3094, 3126, 3137, 3159, 3186, 3206, 3232, 3496, 3513
Zero-point energy: 748 kJ/mol
Entropy at 298.15 K (vibrations below 60 cm^-1 counted as 60): 487.0 J/(mol K)
Rotational constants (GHz): 1.515, 0.276, 0.254